# Reaction thermochemistry, calculated (gas phase, 298.15 K, machine-learned potential, ±4 kJ/mol)

reaction,reaction enthalpy (kJ/mol)
CC(=O)Nc1cc(O)cc(C(=O)O)n1 + O[N+](=O)[O-] = CC(=O)Nc1cc(O)c([N+](=O)[O-])c(C(=O)O)n1 + O,-96
CC(=O)Nc1cc(O)cc(C(=O)O)n1 + ClCl = CC(=O)Nc1nc(C(=O)O)cc(O)c1Cl + Cl,-97
CC(=O)Nc1cc(O)cc(C(=O)O)n1 + CN = CNC(=O)c1cc(O)cc(NC(C)=O)n1 + O,-41
CC(=O)Nc1cc(O)cc(C(=O)O)n1 + ClCl = O=C(CCl)Nc1cc(O)cc(C(=O)O)n1 + Cl,-109
CC(=O)Nc1cc(O)cc(C(=O)O)n1 + C = CC + O=CNc1cc(O)cc(C(=O)O)n1,38
CC(=O)Nc1cc(O)cc(C(=O)O)n1 + CO = COC(=O)c1cc(O)cc(NC(C)=O)n1 + O,-12
CC(=O)Nc1cc(O)cc(C(=O)O)n1 + O[N+](=O)[O-] = CC(=O)Nc1nc(C(=O)O)cc(O)c1[N+](=O)[O-] + O,-101
CC(=O)Nc1cc(O)cc(C(=O)O)n1 + ClCl = CC(=O)Nc1cc(O)c(Cl)c(C(=O)O)n1 + Cl,-104
CC(=O)Nc1cc(O)cc(CO)n1 + O = CC(=O)O + Nc1cc(O)cc(CO)n1,8
CC(=O)Nc1cc(O)cc(CO)n1 + C = CC + O=CNc1cc(O)cc(CO)n1,38
CC(=O)Nc1cc(O)cc(CO)n1 + ClCl = CC(=O)Nc1cc(O)c(Cl)c(CO)n1 + Cl,-121
CC(=O)Nc1cc(O)cc(CO)n1 + ClCl = CC(=O)Nc1cc(O)cc(C(O)Cl)n1 + Cl,-139
CC(=O)Nc1cc(O)cc(CO)n1 + O[N+](=O)[O-] = CC(=O)Nc1cc(O)c([N+](=O)[O-])c(CO)n1 + O,-116
CC(=O)Nc1cc(O)cc(CO)n1 + O[N+](=O)[O-] = CC(=O)Nc1nc(CO)cc(O)c1[N+](=O)[O-] + O,-106
CC(=O)Nc1cc(O)cc(CO)n1 + ClCl = O=C(CCl)Nc1cc(O)cc(CO)n1 + Cl,-109
CC(=O)Nc1cc(O)cc(CO)n1 + ClCl = CC(=O)Nc1nc(CO)cc(O)c1Cl + Cl,-104
CC(=O)Nc1cc(O)nc(Br)c1 + Cl = CC(=O)Nc1cc(O)nc(Cl)c1 + Br,2
CC(=O)Nc1cc(O)nc(Br)c1 + ClCl = CC(=O)Nc1cc(O)nc(Br)c1Cl + Cl,-114
CC(=O)Nc1cc(O)nc(Br)c1 + ClCl = CC(=O)Nc1cc(Br)nc(O)c1Cl + Cl,-115
CC(=O)Nc1cc(O)nc(Br)c1 + ClCl = O=C(CCl)Nc1cc(O)nc(Br)c1 + Cl,-110
CC(=O)Nc1cc(O)nc(Br)c1 + C = CC + O=CNc1cc(O)nc(Br)c1,38
CC(=O)Nc1cc(O)nc(Br)c1 + O[N+](=O)[O-] = CC(=O)Nc1cc(Br)nc(O)c1[N+](=O)[O-] + O,-110
CC(=O)Nc1cc(O)nc(Br)c1 + O[N+](=O)[O-] = CC(=O)Nc1cc(O)nc(Br)c1[N+](=O)[O-] + O,-95
CC(=O)Nc1cc(O)nc(Br)c1 + O = CC(=O)O + Nc1cc(O)nc(Br)c1,-3
CC(=O)Nc1cc(OC(C)=O)nc(C(F)(F)F)c1 + O[N+](=O)[O-] = CC(=O)Nc1cc(C(F)(F)F)nc(OC(C)=O)c1[N+](=O)[O-] + O,-100
CC(=O)Nc1cc(OC(C)=O)nc(C(F)(F)F)c1 + ClCl = CC(=O)Nc1cc(OC(C)=O)nc(C(F)(F)F)c1Cl + Cl,-106
CC(=O)Nc1cc(OC(C)=O)nc(C(F)(F)F)c1 + ClCl = CC(=O)Nc1cc(OC(=O)CCl)nc(C(F)(F)F)c1 + Cl,-94
CC(=O)Nc1cc(OC(C)=O)nc(C(F)(F)F)c1 + C = CC + CC(=O)Nc1cc(OC=O)nc(C(F)(F)F)c1,42
CC(=O)Nc1cc(OC(C)=O)nc(C(F)(F)F)c1 + O = CC(=O)O + CC(=O)Oc1cc(N)cc(C(F)(F)F)n1,-3
CC(=O)Nc1cc(OC(C)=O)nc(C(F)(F)F)c1 + ClCl = CC(=O)Nc1cc(C(F)(F)F)nc(OC(C)=O)c1Cl + Cl,-117
CC(=O)Nc1cc(OC(C)=O)nc(C(F)(F)F)c1 + O[N+](=O)[O-] = CC(=O)Nc1cc(OC(C)=O)nc(C(F)(F)F)c1[N+](=O)[O-] + O,-84
CC(=O)Nc1cc(OC(C)=O)nc(C(F)(F)F)c1 + O = CC(=O)Nc1cc(O)nc(C(F)(F)F)c1 + CC(=O)O,-28
CC(=O)Nc1cc(S(C)(=O)=O)cc(S(C)(=O)=O)n1 + ClCl = CC(=O)Nc1nc(S(C)(=O)=O)cc(S(C)(=O)=O)c1Cl + Cl,-89
CC(=O)Nc1cc(S(C)(=O)=O)cc(S(C)(=O)=O)n1 + C = CC + CS(=O)(=O)c1cc(NC=O)nc(S(C)(=O)=O)c1,40
CC(=O)Nc1cc(S(C)(=O)=O)cc(S(C)(=O)=O)n1 + ClCl = CC(=O)Nc1cc(S(C)(=O)=O)cc(S(=O)(=O)CCl)n1 + Cl,-96
CC(=O)Nc1cc(S(C)(=O)=O)cc(S(C)(=O)=O)n1 + ClCl = CS(=O)(=O)c1cc(NC(=O)CCl)nc(S(C)(=O)=O)c1 + Cl,-107
CC(=O)Nc1cc(S(C)(=O)=O)cc(S(C)(=O)=O)n1 + O[N+](=O)[O-] = CC(=O)Nc1nc(S(C)(=O)=O)cc(S(C)(=O)=O)c1[N+](=O)[O-] + O,-66
CC(=O)Nc1cc(S(C)(=O)=O)cc(S(C)(=O)=O)n1 + O[N+](=O)[O-] = CC(=O)Nc1cc(S(C)(=O)=O)c([N+](=O)[O-])c(S(C)(=O)=O)n1 + O,-69
CC(=O)Nc1cc(S(C)(=O)=O)cc(S(C)(=O)=O)n1 + O = CC(=O)O + CS(=O)(=O)c1cc(N)nc(S(C)(=O)=O)c1,-3
CC(=O)Nc1cc(S(C)(=O)=O)cc(S(C)(=O)=O)n1 + ClCl = CC(=O)Nc1cc(S(C)(=O)=O)c(Cl)c(S(C)(=O)=O)n1 + Cl,-79
CC(=O)Nc1cc([N+](=O)[O-])cc(C(N)=O)n1 + C = CC + NC(=O)c1cc([N+](=O)[O-])cc(NC=O)n1,39
CC(=O)Nc1cc([N+](=O)[O-])cc(C(N)=O)n1 + 3 [H][H] = CC(=O)Nc1cc(N)cc(C(N)=O)n1 + 2 O,-493
CC(=O)Nc1cc([N+](=O)[O-])cc(C(N)=O)n1 + O = CC(=O)Nc1cc([N+](=O)[O-])cc(C(=O)O)n1 + N,19
CC(=O)Nc1cc([N+](=O)[O-])cc(C(N)=O)n1 + O[N+](=O)[O-] = CC(=O)Nc1cc([N+](=O)[O-])c([N+](=O)[O-])c(C(N)=O)n1 + O,-55
CC(=O)Nc1cc([N+](=O)[O-])cc(C(N)=O)n1 + ClCl = NC(=O)c1cc([N+](=O)[O-])cc(NC(=O)CCl)n1 + Cl,-109
CC(=O)Nc1cc([N+](=O)[O-])cc(C(N)=O)n1 + O = CC(=O)O + NC(=O)c1cc([N+](=O)[O-])cc(N)n1,-2
CC(=O)Nc1cc([N+](=O)[O-])cc(C(N)=O)n1 + ClCl = CC(=O)Nc1cc([N+](=O)[O-])c(Cl)c(C(N)=O)n1 + Cl,-69